## Conformers (computed, gas phase, atoms numbered as in the SMILES, hydrogens last, ±0.1 kcal/mol)

### COC(=O)[C@H]1CN[C@]2(CO)CC[C@H](CN)C[C@@H]12

{"conformer": "1", "shape": "C1-O2-C3-O4 -2°; O2-C3-C5-C6 163°; N7-C8-C9-O10 -58°; C8-C9-O10-H27 44°; C12-C13-C14-N15 177°; N7 on C8 equatorial; C9 on C8 axial; C14 on C13 axial; C5 on C17 equatorial; hydrogen bond O10-H···N7 2.19 Å", "delta_e_kcal_per_mol": 0.00}
{"conformer": "2", "shape": "C1-O2-C3-O4 1°; O2-C3-C5-C6 68°; N7-C8-C9-O10 -58°; C8-C9-O10-H27 43°; C12-C13-C14-N15 177°; N7 on C8 equatorial; C9 on C8 axial; C14 on C13 axial; C5 on C17 equatorial; hydrogen bond O10-H···N7 2.19 Å", "delta_e_kcal_per_mol": 1.36}
{"conformer": "3", "shape": "C1-O2-C3-O4 0°; O2-C3-C5-C6 20°; N7-C8-C9-O10 -55°; C8-C9-O10-H27 40°; C12-C13-C14-N15 65°; N7 on C8 equatorial; C9 on C8 axial; C14 on C13 axial; C5 on C17 equatorial; hydrogen bond O10-H···N7 2.15 Å", "delta_e_kcal_per_mol": 1.43}
{"conformer": "4", "shape": "C1-O2-C3-O4 -7°; O2-C3-C5-C6 -145°; N7-C8-C9-O10 36°; C8-C9-O10-H27 -51°; C12-C13-C14-N15 63°; N7 on C8 equatorial; C9 on C8 axial; C14 on C13 axial; C5 on C17 equatorial; hydrogen bond O10-H···N7 2.15 Å", "delta_e_kcal_per_mol": 2.12}
{"conformer": "5", "shape": "C1-O2-C3-O4 1°; O2-C3-C5-C6 78°; N7-C8-C9-O10 -59°; C8-C9-O10-H27 44°; C12-C13-C14-N15 -61°; N7 on C8 equatorial; C9 on C8 axial; C14 on C13 axial; C5 on C17 equatorial; hydrogen bond O10-H···N7 2.22 Å", "delta_e_kcal_per_mol": 2.41}

### COC(=O)[C@H]1CN[C@]2(CO)CC[C@@H](CN)C[C@@H]12

{"conformer": "1", "shape": "C1-O2-C3-O4 -3°; O2-C3-C5-C6 160°; N7-C8-C9-O10 -57°; C8-C9-O10-H27 44°; C12-C13-C14-N15 -174°; N7 on C8 equatorial; C9 on C8 axial; C14 on C13 equatorial; C5 on C17 equatorial; hydrogen bond O10-H···N7 2.18 Å", "delta_e_kcal_per_mol": 0.00}
{"conformer": "2", "shape": "C1-O2-C3-O4 -3°; O2-C3-C5-C6 166°; N7-C8-C9-O10 -59°; C8-C9-O10-H27 45°; C12-C13-C14-N15 63°; N7 on C8 equatorial; C9 on C8 axial; C14 on C13 equatorial; C5 on C17 equatorial; hydrogen bond O10-H···N7 2.22 Å", "delta_e_kcal_per_mol": 0.18}
{"conformer": "3", "shape": "C1-O2-C3-O4 -2°; O2-C3-C5-C6 166°; N7-C8-C9-O10 -57°; C8-C9-O10-H27 43°; C12-C13-C14-N15 -63°; N7 on C8 equatorial; C9 on C8 axial; C14 on C13 equatorial; C5 on C17 equatorial; hydrogen bond O10-H···N7 2.18 Å", "delta_e_kcal_per_mol": 0.25}
{"conformer": "4", "shape": "C1-O2-C3-O4 1°; O2-C3-C5-C6 73°; N7-C8-C9-O10 -58°; C8-C9-O10-H27 43°; C12-C13-C14-N15 -172°; N7 on C8 equatorial; C9 on C8 axial; C14 on C13 equatorial; C5 on C17 equatorial; hydrogen bond O10-H···N7 2.20 Å", "delta_e_kcal_per_mol": 1.26}
{"conformer": "5", "shape": "C1-O2-C3-O4 1°; O2-C3-C5-C6 66°; N7-C8-C9-O10 -58°; C8-C9-O10-H27 43°; C12-C13-C14-N15 -61°; N7 on C8 equatorial; C9 on C8 axial; C14 on C13 equatorial; C5 on C17 equatorial; hydrogen bond O10-H···N7 2.20 Å", "delta_e_kcal_per_mol": 1.34}

### N#CCCBCl

{"conformer": "1", "shape": "C2-C3-C4-B5 -180°; C3-C4-B5-Cl6 0°", "delta_e_kcal_per_mol": 0.00}
{"conformer": "2", "shape": "C2-C3-C4-B5 68°; C3-C4-B5-Cl6 11°", "delta_e_kcal_per_mol": 0.40}
{"conformer": "3", "shape": "C2-C3-C4-B5 -62°; C3-C4-B5-Cl6 178°", "delta_e_kcal_per_mol": 1.13}
{"conformer": "4", "shape": "C2-C3-C4-B5 180°; C3-C4-B5-Cl6 -180°", "delta_e_kcal_per_mol": 1.21}

11
N#CCCBCl conformer 1, 0.00 kcal/mol
N -0.644 3.144 -0.031
C -0.482 2.034 -0.312
C -0.265 0.624 -0.635
C 0.162 -0.184 0.591
B 0.430 -1.702 0.374
Cl 0.243 -2.446 -1.193
H 0.491 0.565 -1.416
H -1.184 0.223 -1.060
H -0.587 -0.097 1.386
H 1.067 0.246 1.033
H 0.770 -2.408 1.263

11
N#CCCBCl conformer 2, 0.40 kcal/mol
N -1.406 2.063 1.264
C -1.259 1.035 0.756
C -1.047 -0.247 0.084
C 0.237 -0.239 -0.749
B 1.598 -0.163 0.009
Cl 1.690 -0.371 1.736
H -1.916 -0.443 -0.543
H -1.008 -1.024 0.846
H 0.204 0.560 -1.494
H 0.285 -1.163 -1.340
H 2.622 -0.007 -0.568

11
N#CCCBCl conformer 3, 1.13 kcal/mol
N 2.526 0.633 1.023
C 1.447 0.860 0.675
C 0.070 1.100 0.242
C -0.731 -0.205 0.174
B -0.197 -1.262 -0.844
Cl -1.000 -2.803 -0.966
H 0.106 1.582 -0.735
H -0.383 1.807 0.935
H -0.792 -0.663 1.165
H -1.767 0.022 -0.096
H 0.721 -1.072 -1.572

11
N#CCCBCl conformer 4, 1.21 kcal/mol
N 0.705 0.545 -3.099
C 0.461 0.042 -2.086
C 0.150 -0.563 -0.791
C -0.041 0.488 0.307
B -0.386 -0.103 1.708
Cl -0.635 0.973 3.054
H 0.958 -1.246 -0.533
H -0.750 -1.167 -0.907
H 0.859 1.104 0.401
H -0.827 1.194 0.023
H -0.494 -1.267 1.924

### CS(=O)(=O)CC(=O)/C=C\OC(F)(F)F

{"conformer": "1", "shape": "C1-S2-C5-C6 -70°; S2-C5-C6-O7 89°; C5-C6-C8-C9 3°; C8-C9-O10-C11 168°; C9-O10-C11-F12 -178°", "delta_e_kcal_per_mol": 0.00}
{"conformer": "2", "shape": "C1-S2-C5-C6 69°; S2-C5-C6-O7 -90°; C5-C6-C8-C9 -2°; C8-C9-O10-C11 -166°; C9-O10-C11-F12 -61°", "delta_e_kcal_per_mol": 0.00}
{"conformer": "3", "shape": "C1-S2-C5-C6 -65°; S2-C5-C6-O7 95°; C5-C6-C8-C9 -169°; C8-C9-O10-C11 175°; C9-O10-C11-F12 60°", "delta_e_kcal_per_mol": 1.20}
{"conformer": "4", "shape": "C1-S2-C5-C6 -67°; S2-C5-C6-O7 93°; C5-C6-C8-C9 -174°; C8-C9-O10-C11 177°; C9-O10-C11-F12 179°", "delta_e_kcal_per_mol": 1.22}

### COCC(=O)SCC(C)(C)C

{"conformer": "1", "shape": "C1-O2-C3-C4 83°; O2-C3-C4-O5 -165°; C3-C4-S6-C7 178°; C4-S6-C7-C8 101°; S6-C7-C8-C9 -61°", "delta_e_kcal_per_mol": 0.00}
{"conformer": "2", "shape": "C1-O2-C3-C4 -177°; O2-C3-C4-O5 -173°; C3-C4-S6-C7 179°; C4-S6-C7-C8 -100°; S6-C7-C8-C9 -61°", "delta_e_kcal_per_mol": 0.72}
{"conformer": "3", "shape": "C1-O2-C3-C4 -73°; O2-C3-C4-O5 -4°; C3-C4-S6-C7 179°; C4-S6-C7-C8 101°; S6-C7-C8-C9 61°", "delta_e_kcal_per_mol": 1.19}
{"conformer": "4", "shape": "C1-O2-C3-C4 -74°; O2-C3-C4-O5 -3°; C3-C4-S6-C7 177°; C4-S6-C7-C8 -99°; S6-C7-C8-C9 -180°", "delta_e_kcal_per_mol": 1.20}
{"conformer": "5", "shape": "C1-O2-C3-C4 -75°; O2-C3-C4-O5 -1°; C3-C4-S6-C7 178°; C4-S6-C7-C8 -178°; S6-C7-C8-C9 -62°", "delta_e_kcal_per_mol": 2.61}

### CN(C)[C@H](CN)[P@](C)c1nnc(CNc2n[nH]c(N)n2)[nH]1

{"conformer": "1", "shape": "C1-N2-C4-C5 73°; N2-C4-C5-N6 164°; C4-C5-N6-H31 -157°; N2-C4-P7-C8 -150°; C4-P7-C9-N10 87°; hydrogen bond N6-H···N10 2.20 Å; hydrogen bond N21-H···N20 2.22 Å", "delta_e_kcal_per_mol": 0.00}
{"conformer": "2", "shape": "C1-N2-C4-C5 75°; N2-C4-C5-N6 59°; C4-C5-N6-H31 -45°; N2-C4-P7-C8 -156°; C4-P7-C9-N10 94°; hydrogen bond N21-H···N20 2.22 Å", "delta_e_kcal_per_mol": 0.12}
{"conformer": "3", "shape": "C1-N2-C4-C5 40°; N2-C4-C5-N6 63°; C4-C5-N6-H31 -60°; N2-C4-P7-C8 -68°; C4-P7-C9-N10 51°; hydrogen bond N21-H···N16 2.08 Å", "delta_e_kcal_per_mol": 2.17}
{"conformer": "4", "shape": "C1-N2-C4-C5 -149°; N2-C4-C5-N6 59°; C4-C5-N6-H31 -46°; N2-C4-P7-C8 -68°; C4-P7-C9-N10 54°; hydrogen bond N21-H···N20 2.06 Å", "delta_e_kcal_per_mol": 2.39}
{"conformer": "5", "shape": "C1-N2-C4-C5 -105°; N2-C4-C5-N6 168°; C4-C5-N6-H31 -60°; N2-C4-P7-C8 42°; C4-P7-C9-N10 -82°; hydrogen bond N21-H···N20 2.14 Å", "delta_e_kcal_per_mol": 6.15}